Geometry, calculated (gas phase, Å, at the energy minimum)

C[P@@](CS(C)(=O)=O)[C@@H]1CCSC1, C7H15O2PS2

Rotational constants (GHz): 1.134, 0.389, 0.336

27
C[P@@](CS(C)(=O)=O)[C@@H]1CCSC1
H -1.5557 2.9230 0.3092
C 2.5885 -1.3691 -1.4845
H -2.1141 -1.9260 2.9001
S -1.7549 -0.8986 0.8031
C 1.6941 1.1195 -1.8398
C -0.7209 0.3139 1.5889
H 1.9151 -2.1266 -1.8807
H 2.2931 1.9087 -1.3817
C 1.9880 -0.7059 -0.2521
C 0.9638 0.2963 -0.7781
H 1.5271 -1.4470 0.3998
C -0.9376 2.3666 -0.3950
H 0.1428 -0.2474 -1.2508
H -0.4200 3.0912 -1.0229
H 1.0083 1.5668 -2.5556
H -1.5755 1.7320 -1.0046
H 3.5568 -1.8216 -1.2849
O -0.9242 -1.9819 0.3579
H 2.7671 -0.1759 0.3013
H -3.3756 -2.2859 1.6914
H -1.3762 0.9644 2.1716
H -0.0747 -0.2337 2.2755
S 2.8003 -0.0403 -2.7141
P 0.3348 1.4276 0.5347
C -2.7550 -1.5072 2.1291
O -2.6219 -0.2411 -0.1322
H -3.3737 -0.7018 2.5143

C[Si](C)(C)[C@@](N)(O)C[C@@H]1CO1, C7H17NO2Si

Rotational constants (GHz): 1.687, 0.552, 0.541

28
C[Si](C)(C)[C@@](N)(O)C[C@@H]1CO1
H -1.6593 -1.6138 1.5361
H 3.6350 -2.7139 -1.6221
O 3.1545 -1.0324 -0.4216
H -2.6728 -0.4072 2.3205
H -1.2833 3.1147 0.3820
O 1.2793 0.4730 1.1294
H 1.7834 1.2550 -1.3418
H -0.0935 -1.2422 -1.4101
H -0.6466 2.5558 1.9349
H -0.9477 -0.4946 2.7020
N 0.8070 1.3293 -1.0755
H -2.2186 1.0373 -1.7256
C -1.4135 2.3818 1.1799
C -1.6813 -0.5858 1.9014
C 0.4791 0.3455 -0.0593
H 0.5283 -1.7851 0.1547
H 2.5696 -3.0600 -0.1641
H 2.1434 0.0861 0.9417
C 0.6659 -1.0591 -0.6476
C 2.0147 -1.2523 -1.2834
H -2.4849 -0.6399 -1.2471
H -3.5117 0.6299 -0.5921
C 2.9007 -2.3535 -0.9143
H 0.6920 2.2597 -0.6936
C -2.4895 0.3911 -0.8905
H 2.1484 -0.8181 -2.2677
H -2.3873 2.5669 1.6357
Si -1.3116 0.6319 0.5382